A relaxed molecule, computed positions (Å). Atoms in the order of the SMILES, hydrogens last

CC(=O)N[C@H](C=O)Cc1ccc(C)cc1

Angles: C1–C2–O3 122°, C1–C2–N4 116°, O3–C2–N4 122°, C2–N4–C5 122°, N4–C5–C6 108°, N4–C5–C8 114°, C6–C5–C8 110°, C5–C6–O7 124°, C5–C8–C9 113°, C8–C9–C10 120°, C8–C9–C15 121°, C10–C9–C15 118°, C9–C10–C11 121°, C10–C11–C12 121°, C11–C12–C13 121°, C11–C12–C14 118°, C13–C12–C14 121°, C12–C14–C15 121°, C9–C15–C14 121°

30
CC(=O)N[C@H](C=O)Cc1ccc(C)cc1
C 0.673 3.378 -0.969
C 0.843 2.675 0.354
O 0.332 3.085 1.385
N 1.578 1.537 0.320
C 1.764 0.712 1.479
C 2.772 -0.357 1.144
O 3.277 -0.492 0.057
C 0.464 0.067 2.011
C -0.328 -0.618 0.934
C -1.356 0.058 0.281
C -2.067 -0.551 -0.748
C -1.772 -1.850 -1.155
C -2.554 -2.522 -2.248
C -0.742 -2.525 -0.499
C -0.032 -1.920 0.530
H 1.396 3.053 -1.714
H -0.330 3.170 -1.339
H 0.760 4.448 -0.810
H 1.988 1.208 -0.537
H 2.184 1.308 2.297
H 3.017 -1.039 1.976
H -0.125 0.861 2.464
H 0.736 -0.640 2.799
H -1.602 1.068 0.586
H -2.865 -0.009 -1.238
H -3.229 -3.273 -1.837
H -1.893 -3.024 -2.951
H -3.154 -1.801 -2.800
H -0.496 -3.537 -0.796
H 0.759 -2.471 1.024